Bond lengths and angles, calculated (isolated molecules, atoms numbered as in the SMILES, hydrogens last):

COC(=O)[C@@H]1CCOCC[C@@H]1OC:

bond: length (Å)
- C1-O2: 1.431
- O2-C3: 1.344
- C3=O4: 1.205
- C3-C5: 1.518
- C5-C6: 1.535
- C6-C7: 1.525
- C7-O8: 1.415
- O8-C9: 1.419
- C9-C10: 1.518
- C10-C11: 1.523
- C11-O12: 1.423
- O12-C13: 1.411
- C11-C5: 1.529

angle: value (degrees)
- C1-O2-C3: 114.4
- O2-C3-O4: 122.7
- O2-C3-C5: 111.9
- O4-C3-C5: 125.4
- C3-C5-C6: 112.8
- C3-C5-C11: 108.5
- C6-C5-C11: 112.2
- C5-C6-C7: 112.8
- C6-C7-O8: 114.6
- C7-O8-C9: 114.9
- O8-C9-C10: 110.3
- C9-C10-C11: 114.8
- C10-C11-O12: 110.4
- C10-C11-C5: 114.3

COC(=O)[C@@H]1CCOCC[C@H]1OC:

bond: length (Å)
- C1-O2: 1.432
- O2-C3: 1.342
- C3=O4: 1.205
- C3-C5: 1.510
- C5-C6: 1.532
- C6-C7: 1.532
- C7-O8: 1.412
- O8-C9: 1.422
- C9-C10: 1.516
- C10-C11: 1.518
- C11-O12: 1.421
- O12-C13: 1.409
- C11-C5: 1.543

angle: value (degrees)
- C1-O2-C3: 114.2
- O2-C3-O4: 123.1
- O2-C3-C5: 111.9
- O4-C3-C5: 124.9
- C3-C5-C6: 115.3
- C3-C5-C11: 110.3
- C6-C5-C11: 113.4
- C5-C6-C7: 114.9
- C6-C7-O8: 113.7
- C7-O8-C9: 114.0
- O8-C9-C10: 110.4
- C9-C10-C11: 114.6
- C10-C11-O12: 106.4
- C10-C11-C5: 115.0

Cc1cc(N(C)C)cc(C[C@@](C)(CCN)n2ncnn2)c1C(C)C:

bond: length (Å)
- C1-C2: 1.511
- C2:C3: 1.391
- C3:C4: 1.400
- C4-N5: 1.386
- N5-C6: 1.447
- N5-C7: 1.447
- C4:C8: 1.396
- C8:C9: 1.396
- C9-C10: 1.513
- C10-C11: 1.545
- C11-C12: 1.519
- C11-C13: 1.533
- C13-C14: 1.527
- C14-N15: 1.458
- C11-N16: 1.478
- N16:N17: 1.326
- N17:C18: 1.326
- C18:N19: 1.345
- N19:N20: 1.315
- C9:C21: 1.410
- C21-C22: 1.523
- C22-C23: 1.530
- C22-C24: 1.533
- C21:C2: 1.411
- N20:N16: 1.318

angle: value (degrees)
- C1-C2-C3: 115.3
- C1-C2-C21: 123.8
- C3-C2-C21: 120.8
- C2-C3-C4: 122.4
- C3-C4-N5: 121.7
- C3-C4-C8: 116.5
- N5-C4-C8: 121.8
- C4-N5-C6: 117.9
- C4-N5-C7: 117.7
- C6-N5-C7: 116.2
- C4-C8-C9: 122.0
- C8-C9-C10: 114.9
- C8-C9-C21: 121.1
- C10-C9-C21: 124.0

N#CC/N=C/CC1CC1:

bond: length (Å)
- N1#C2: 1.155
- C2-C3: 1.467
- C3-N4: 1.455
- N4=C5: 1.270
- C5-C6: 1.493
- C6-C7: 1.509
- C7-C8: 1.499
- C8-C9: 1.504
- C9-C7: 1.504

angle: value (degrees)
- N1-C2-C3: 178.9
- C2-C3-N4: 110.3
- C3-N4-C5: 116.0
- N4-C5-C6: 121.9
- C5-C6-C7: 110.9
- C6-C7-C8: 119.5
- C6-C7-C9: 119.2
- C8-C7-C9: 60.1
- C7-C8-C9: 60.1
- C8-C9-C7: 59.8

N#CC/N=C\CC1CC1:

bond: length (Å)
- N1#C2: 1.156
- C2-C3: 1.468
- C3-N4: 1.464
- N4=C5: 1.274
- C5-C6: 1.504
- C6-C7: 1.505
- C7-C8: 1.503
- C8-C9: 1.505
- C9-C7: 1.499

angle: value (degrees)
- N1-C2-C3: 178.3
- C2-C3-N4: 112.7
- C3-N4-C5: 117.8
- N4-C5-C6: 129.0
- C5-C6-C7: 111.5
- C6-C7-C8: 118.8
- C6-C7-C9: 119.4
- C8-C7-C9: 60.2
- C7-C8-C9: 59.8
- C8-C9-C7: 60.0

CC(=O)N[C@@H]1C[C@@H]1c1ccc(N)cc1:

bond: length (Å)
- C1-C2: 1.508
- C2=O3: 1.219
- C2-N4: 1.359
- N4-C5: 1.426
- C5-C6: 1.495
- C6-C7: 1.507
- C7-C8: 1.489
- C8:C9: 1.397
- C9:C10: 1.387
- C10:C11: 1.397
- C11-N12: 1.399
- C11:C13: 1.394
- C13:C14: 1.390
- C7-C5: 1.512
- C14:C8: 1.392

angle: value (degrees)
- C1-C2-O3: 122.3
- C1-C2-N4: 115.8
- O3-C2-N4: 122.0
- C2-N4-C5: 121.0
- N4-C5-C6: 117.9
- N4-C5-C7: 119.5
- C6-C5-C7: 60.2
- C5-C6-C7: 60.5
- C6-C7-C8: 120.4
- C6-C7-C5: 59.4
- C8-C7-C5: 119.8
- C7-C8-C9: 119.9
- C7-C8-C14: 122.1
- C9-C8-C14: 118.0